Computed positions (Å), relaxed molecules. Atoms in the order of the SMILES, hydrogens last

COCS(C)(=O)=O

atom	x (Å)	y (Å)	z (Å)
C1	1.688	1.075	0.939
O2	1.123	-0.227	0.793
C3	0.766	-0.542	-0.512
S4	-0.888	0.018	-0.942
C5	-1.905	-0.820	0.232
O6	-0.978	1.426	-0.676
O7	-1.166	-0.490	-2.253
H8	1.973	1.164	1.981
H9	2.574	1.171	0.309
H10	0.966	1.847	0.680
H11	1.416	-0.090	-1.268
H12	0.764	-1.623	-0.629
H13	-1.561	-0.571	1.232
H14	-2.914	-0.448	0.068
H15	-1.857	-1.889	0.046

CC(=O)[C@@H]1C(=O)NC(=O)[C@H]1P(C)C

atom	x (Å)	y (Å)	z (Å)
C1	0.371	3.362	1.345
C2	0.956	2.158	0.669
O3	2.096	2.100	0.277
C4	0.007	0.963	0.499
C5	-0.144	0.268	1.850
O6	-0.646	0.715	2.852
N7	0.421	-0.980	1.724
C8	0.908	-1.271	0.453
O9	1.477	-2.294	0.168
C10	0.541	-0.114	-0.445
P11	-0.727	-0.554	-1.739
C12	-1.840	-1.641	-0.759
C13	0.181	-1.822	-2.697
H14	-0.392	3.794	0.696
H15	1.148	4.094	1.536
H16	-0.122	3.062	2.269
H17	-0.975	1.348	0.214
H18	0.498	-1.623	2.496
H19	1.437	0.227	-0.963
H20	-1.316	-2.490	-0.318
H21	-2.615	-2.018	-1.426
H22	-2.334	-1.069	0.027
H23	0.599	-2.600	-2.060
H24	0.986	-1.346	-3.256
H25	-0.511	-2.264	-3.414